# Calculated deprotonation enthalpies (gas phase, 298.15 K, machine-learned potential, ±2 kJ/mol)

## CC(=O)C1CC(C)C(=O)O1

ion formed	atom	deprotonation enthalpy (kJ/mol)
[CH2-]C(=O)C1CC(C)C(=O)O1	C	1480
CC(=O)[C-]1CC(C)C(=O)O1	C	1496
CC(=O)C1C[C-](C)C(=O)O1	C	1506

## CC(=O)C1CC(C=O)C(=O)O1

ion formed	atom	deprotonation enthalpy (kJ/mol)
CC(=O)C1C[C-](C=O)C(=O)O1	C	1370
[CH2-]C(=O)C1CC(C=O)C(=O)O1	C	1452
CC(=O)[C-]1CC(C=O)C(=O)O1	C	1475

## CC(=O)C1CC(C=O)OC1=O

ion formed	atom	deprotonation enthalpy (kJ/mol)
CC(=O)[C-]1CC(C=O)OC1=O	C	1387
[CH2-]C(=O)C1CC(C=O)OC1=O	C	1455
CC(=O)C1C[C-](C=O)OC1=O	C	1465

## CC(=O)C1CC(Cl)C(=O)O1

ion formed	atom	deprotonation enthalpy (kJ/mol)
[CH2-]C(=O)C1CC(Cl)C(=O)O1	C	1452
CC(=O)[C-]1CC(Cl)C(=O)O1	C	1471
CC(=O)C1C[C-](Cl)C(=O)O1	C	1471